## Isomers of C17H26 (calculated, isolated molecules, 298.15 K, from a machine-learned potential, ±1.1 kJ/mol)

isomer	relative enthalpy (kJ/mol)
C#C[C@H]1CC[C@]2(CC3CCCCC3)CCC[C@@H]12	47
C#C[C@H]1CC[C@@]2(CC3CCCCC3)CCC[C@H]12	43
C#C[C@H]1CC[C@@]2(CC3CCCCC3)CCC[C@@H]12	3
C#C[C@H]1CC[C@]2(CC3CCCCC3)CCC[C@H]12	0